**Geometry (computed, gas phase, Å, at the energy minimum)**

O[C@@H](CC1CC1)[C@H](O)C(F)(F)F, C7H11F3O2:

23
O[C@@H](CC1CC1)[C@H](O)C(F)(F)F C7H11F3O2
O -0.03 0.99 -1.58
C 0.48 -0.15 -0.89
C 0.10 -0.12 0.58
C 0.55 1.16 1.25
C -0.37 2.36 1.25
C -0.12 1.59 2.52
C -0.12 -1.31 -1.69
O -1.52 -1.24 -1.72
C 0.24 -2.68 -1.16
F -0.34 -2.97 0.00
F -0.10 -3.63 -2.03
F 1.57 -2.76 -0.98
H 0.04 1.74 -0.98
H 1.57 -0.19 -1.00
H 0.57 -0.97 1.08
H -0.98 -0.24 0.69
H 1.60 1.38 1.17
H -1.34 2.26 0.80
H 0.07 3.35 1.17
H -0.92 0.97 2.89
H 0.49 2.05 3.28
H 0.29 -1.26 -2.70
H -1.73 -0.33 -1.94

Rotational constants (GHz): 1.765, 0.511, 0.467

O[C@H](CC1CC1)[C@H](O)C(F)(F)F, C7H11F3O2:

23
O[C@H](CC1CC1)[C@H](O)C(F)(F)F C7H11F3O2
O -0.20 2.38 -0.45
C -0.15 0.97 -0.63
C -1.22 0.39 0.27
C -1.36 -1.11 0.17
C -0.56 -1.99 1.09
C -2.05 -1.85 1.28
C 1.25 0.46 -0.27
O 1.68 1.00 0.95
C 2.26 0.75 -1.37
F 2.34 2.07 -1.66
F 1.91 0.12 -2.50
F 3.48 0.35 -1.04
H 0.31 2.81 -1.14
H -0.37 0.71 -1.67
H -2.16 0.87 0.01
H -0.99 0.66 1.30
H -1.53 -1.49 -0.83
H -0.19 -2.93 0.71
H 0.08 -1.50 1.81
H -2.67 -2.68 1.02
H -2.39 -1.26 2.12
H 1.23 -0.62 -0.17
H 1.31 1.90 0.98

Rotational constants (GHz): 1.549, 0.556, 0.503

O[C@@H]([C@@H](O)CC1CC1)[C@H]1CO1, C8H14O3:

25
O[C@@H]([C@@H](O)CC1CC1)[C@H]1CO1 C8H14O3
O 0.38 -1.09 -2.16
C 0.98 -0.09 -1.37
C 0.31 -0.12 -0.00
O 1.00 0.84 0.79
C -1.18 0.17 -0.08
C -1.83 0.14 1.28
C -1.87 1.39 2.13
C -3.13 0.85 1.50
C 2.47 -0.32 -1.25
C 3.01 -1.67 -1.20
O 3.06 -0.91 -2.42
H 1.00 -1.26 -2.88
H 0.81 0.90 -1.80
H 0.46 -1.13 0.42
H 0.47 1.00 1.57
H -1.32 1.15 -0.53
H -1.64 -0.57 -0.73
H -1.71 -0.79 1.82
H -1.76 1.29 3.20
H -1.46 2.29 1.70
H -3.85 0.39 2.15
H -3.54 1.39 0.67
H 3.04 0.49 -0.82
H 2.33 -2.51 -1.23
H 3.97 -1.84 -0.74

Rotational constants (GHz): 3.072, 0.502, 0.462

O[C@@H]([C@H](O)CC1CC1)[C@@H]1CO1, C8H14O3:

25
O[C@@H]([C@H](O)CC1CC1)[C@@H]1CO1 C8H14O3
O -1.91 1.19 -0.34
C -0.81 0.46 -0.83
C -0.40 -0.62 0.17
O -1.57 -1.35 0.54
C 0.19 -0.07 1.46
C 1.52 0.60 1.26
C 2.53 0.56 2.37
C 2.75 -0.25 1.12
C -1.09 -0.16 -2.18
C -2.29 0.15 -2.95
O -2.20 -1.09 -2.21
H -2.42 0.56 0.19
H 0.02 1.17 -0.97
H 0.33 -1.28 -0.30
H -1.99 -1.67 -0.27
H 0.30 -0.90 2.15
H -0.53 0.62 1.91
H 1.51 1.52 0.68
H 3.15 1.43 2.53
H 2.25 0.03 3.27
H 3.53 0.07 0.45
H 2.62 -1.32 1.19
H -0.21 -0.52 -2.70
H -2.99 0.86 -2.54
H -2.27 0.03 -4.02

Rotational constants (GHz): 2.442, 0.549, 0.536

O[C@H](CC1CC1)[C@@H](O)c1cccs1, C10H14O2S:

27
O[C@H](CC1CC1)[C@@H](O)c1cccs1 C10H14O2S
O 1.30 0.20 -2.40
C 1.08 0.85 -1.16
C 1.76 0.02 -0.08
C 1.75 0.68 1.27
C 0.66 0.38 2.26
C 2.05 -0.14 2.49
C -0.42 1.05 -0.95
O -0.83 1.84 -2.07
C -1.23 -0.21 -0.85
C -2.23 -0.43 0.05
C -2.88 -1.69 -0.13
C -2.35 -2.38 -1.18
S -1.07 -1.54 -1.93
H 0.82 0.71 -3.06
H 1.52 1.85 -1.18
H 2.78 -0.14 -0.41
H 1.28 -0.96 -0.02
H 2.13 1.70 1.29
H -0.09 -0.34 1.96
H 0.30 1.18 2.90
H 2.22 -1.20 2.33
H 2.64 0.31 3.27
H -0.57 1.60 -0.02
H -1.78 1.78 -2.14
H -2.49 0.28 0.82
H -3.69 -2.05 0.49
H -2.64 -3.36 -1.53

Rotational constants (GHz): 0.938, 0.560, 0.450